## Reaction thermochemistry, computed (isolated molecules, 298.15 K, ±0.5 to 1 kcal/mol)

reaction: reaction enthalpy (kcal/mol)
- CN(CCl)C(=O)CS(C)(=O)=O + water, O ⇌ CNCCl + CS(=O)(=O)CC(=O)O: 5.3
- CN(CCl)C(=O)CS(C)(=O)=O + methane, C ⇌ CC(=O)N(C)CCl + dimethyl sulfone, CS(C)(=O)=O: 1.8
- CN(CCl)C(=O)CS(C)(=O)=O + methane, C ⇌ CCS(C)(=O)=O + CN(C=O)CCl: 5.9
- CN(CCl)C(=O)CS(C)(=O)=O + water, O ⇌ CN(CO)C(=O)CS(C)(=O)=O + hydrogen chloride, Cl: 0.0
- CN(CCl)C(=O)CS(C)(=O)=O + chlorine, ClCl ⇌ CS(=O)(=O)CC(=O)N(CCl)CCl + hydrogen chloride, Cl: -28.2
- CN(CCl)C(=O)CS(C)(=O)=O + chlorine, ClCl ⇌ CN(C(=O)CS(C)(=O)=O)C(Cl)Cl + hydrogen chloride, Cl: -24.7
- FC(F)(F)CCBr + chlorine, ClCl ⇌ FC(F)(F)C(Cl)CBr + hydrogen chloride, Cl: -23.4
- FC(F)(F)CCBr ⇌ C=CC(F)(F)F + hydrogen bromide, Br: 18.7
- FC(F)(F)CCBr + ammonia, N ⇌ NCCC(F)(F)F + hydrogen bromide, Br: 4.0
- FC(F)(F)CCBr + methane, C ⇌ bromomethane, CBr + CCC(F)(F)F: 1.7
- FC(F)(F)CCBr + chlorine, ClCl ⇌ FC(F)(F)CC(Cl)Br + hydrogen chloride, Cl: -23.6
- FC(F)(F)CCBr + methane, C ⇌ CC(F)(F)F + bromoethane, CCBr: -0.2
- FC(F)(F)CCBr + hydrogen chloride, Cl ⇌ FC(F)(F)CCCl + hydrogen bromide, Br: 2.1
- CN1CC(CO)CC1=O + chlorine, ClCl ⇌ CN1C(=O)CC(CO)C1Cl + hydrogen chloride, Cl: -33.8
- CN1CC(CO)CC1=O + methane, C ⇌ CC1CC(=O)N(C)C1 + methanol, CO: 6.0
- CN1CC(CO)CC1=O ⇌ C=C1CC(=O)N(C)C1 + water, O: 8.6
- CN1CC(CO)CC1=O + chlorine, ClCl ⇌ CN1CC(C(O)Cl)CC1=O + hydrogen chloride, Cl: -33.7
- CN1CC(CO)CC1=O ⇌ CN1CC(C=O)CC1=O + hydrogen, [H][H]: 18.2
- C=Cc1ccc(C)c([N+](=O)[O-])c1 + hydrogen bromide, Br ⇌ Cc1ccc(C(C)Br)cc1[N+](=O)[O-]: -16.0
- C=Cc1ccc(C)c([N+](=O)[O-])c1 + chlorine, ClCl ⇌ C=Cc1ccc(CCl)c([N+](=O)[O-])c1 + hydrogen chloride, Cl: -25.4
- C=Cc1ccc(C)c([N+](=O)[O-])c1 + hydrogen chloride, Cl ⇌ Cc1ccc(CCCl)cc1[N+](=O)[O-]: -12.7
- C=Cc1ccc(C)c([N+](=O)[O-])c1 + water, O ⇌ Cc1ccc(CCO)cc1[N+](=O)[O-]: -7.4
- C=Cc1ccc(C)c([N+](=O)[O-])c1 + chlorine, ClCl ⇌ C=Cc1cc([N+](=O)[O-])c(C)cc1Cl + hydrogen chloride, Cl: -28.3
- C=Cc1ccc(C)c([N+](=O)[O-])c1 + chlorine, ClCl ⇌ C=Cc1cc(Cl)c(C)c([N+](=O)[O-])c1 + hydrogen chloride, Cl: -27.6
- C=Cc1ccc(C)c([N+](=O)[O-])c1 + methane, C ⇌ ethylene, C=C + Cc1ccc(C)c([N+](=O)[O-])c1: 6.6
- C=Cc1ccc(C)c([N+](=O)[O-])c1 + hydrogen bromide, Br ⇌ Cc1ccc(CCBr)cc1[N+](=O)[O-]: -14.9
- CC(=O)OC(C)COc1ccccc1 + water, O ⇌ acetic acid, CC(=O)O + CC(O)COc1ccccc1: 2.2
- CC(=O)OC(C)COc1ccccc1 + nitric acid, O[N+](=O)[O-] ⇌ CC(=O)OC(C)COc1cccc([N+](=O)[O-])c1 + water, O: -30.5
- CC(=O)OC(C)COc1ccccc1 + chlorine, ClCl ⇌ CC(=O)OC(C)(Cl)COc1ccccc1 + hydrogen chloride, Cl: -28.2
- CC(=O)OC(C)COc1ccccc1 + chlorine, ClCl ⇌ CC(=O)OC(CCl)COc1ccccc1 + hydrogen chloride, Cl: -26.8
- CC(=O)OC(C)COc1ccccc1 + nitric acid, O[N+](=O)[O-] ⇌ CC(=O)OC(C)COc1ccccc1[N+](=O)[O-] + water, O: -26.0
- CC(=O)OC(C)COc1ccccc1 + methane, C ⇌ ethane, CC + CC(COc1ccccc1)OC=O: 10.1
- CC(=O)OC(C)COc1ccccc1 + chlorine, ClCl ⇌ CC(=O)OC(C)COc1ccccc1Cl + hydrogen chloride, Cl: -28.0
- CC(=O)OC(C)COc1ccccc1 + chlorine, ClCl ⇌ CC(=O)OC(C)COc1ccc(Cl)cc1 + hydrogen chloride, Cl: -29.2
- C#CCC(=C)C1CC1 + chlorine, ClCl ⇌ C#CCC(=C)C1CC1Cl + hydrogen chloride, Cl: -28.4
- C#CCC(=C)C1CC1 + hydrogen, [H][H] ⇌ C#CCC(=C)CCC: -36.2
- C#CCC(=C)C1CC1 + water, O ⇌ C#CCC(C)(O)C1CC1: -15.4
- C#CCC(=C)C1CC1 + hydrogen, [H][H] ⇌ C#CCC(C)C1CC1: -30.1
- C#CCC(=C)C1CC1 + chlorine, ClCl ⇌ C#CCC(=C)C1(Cl)CC1 + hydrogen chloride, Cl: -29.6
- C#CCC(=C)C1CC1 + bromine, BrBr ⇌ C#CCC(Br)(CBr)C1CC1: -29.4
- C#CCC(=C)C1CC1 + 1,3-butadiene, C=CC=C ⇌ C#CCC1(C2CC2)CC=CCC1: -38.9
- C#CCC(=C)C1CC1 + hydrogen, [H][H] ⇌ C=CCC(=C)C1CC1: -40.3
- CP(C)(=O)COC(F)(F)F + chlorine, ClCl ⇌ CP(=O)(CCl)COC(F)(F)F + hydrogen chloride, Cl: -22.2
- CP(C)(=O)COC(F)(F)F + chlorine, ClCl ⇌ CP(C)(=O)C(Cl)OC(F)(F)F + hydrogen chloride, Cl: -25.8
- C=CC(OC)OC=Cc1ccc(OC)cc1 + hydrogen bromide, Br ⇌ C=CC(OC)OCC(Br)c1ccc(OC)cc1: -11.9
- C=CC(OC)OC=Cc1ccc(OC)cc1 + chlorine, ClCl ⇌ C=CC(Cl)(OC)OC=Cc1ccc(OC)cc1 + hydrogen chloride, Cl: -30.4
- C=CC(OC)OC=Cc1ccc(OC)cc1 + hydrogen chloride, Cl ⇌ COc1ccc(C=COC(OC)C(C)Cl)cc1: -15.7
- C=CC(OC)OC=Cc1ccc(OC)cc1 + water, O ⇌ COc1ccc(C=COC(OC)C(C)O)cc1: -13.6
- C=CC(OC)OC=Cc1ccc(OC)cc1 + hydrogen, [H][H] ⇌ CCC(OC)OC=Cc1ccc(OC)cc1: -31.8
- C=CC(OC)OC=Cc1ccc(OC)cc1 + 1,3-butadiene, C=CC=C ⇌ COc1ccc(C=COC(OC)C2CC=CCC2)cc1: -40.8
- C=CC(OC)OC=Cc1ccc(OC)cc1 + methane, C ⇌ C=COC(C=C)OC + COc1ccc(C)cc1: 7.4
- C=CC(OC)OC=Cc1ccc(OC)cc1 + bromine, BrBr ⇌ C=CC(OC)OC(Br)C(Br)c1ccc(OC)cc1: -25.2